# Proton affinities, calculated (isolated molecules, 298.15 K, machine-learned potential, ±0.02 eV)

## CCCN=CCO

ion formed,atom,proton affinity (eV)
CCC[NH+]=CCO,N,9.814

## CN(C)C1COC(CN)C1

ion formed,atom,proton affinity (eV)
C[NH+](C)C1COC(CN)C1,N,10.005
CN(C)C1COC(C[NH3+])C1,N,9.764

## NCc1cc(N)n[nH]1

ion formed,atom,proton affinity (eV)
NCc1cc(N)[nH+][nH]1,N,9.925
NCc1cc([NH3+])n[nH]1,N,9.361
Nc1cc(C[NH3+])[nH]n1,N,9.280

## CSC(=O)CCC(=O)B(O)O

ion formed,atom,proton affinity (eV)
CSC(=[OH+])CCC(=O)B(O)O,O,9.332
C[SH+]C(=O)CCC(=O)B(O)O,S,8.543

## Cc1nc(C2CC2)co1

ion formed,atom,proton affinity (eV)
Cc1[nH+]c(C2CC2)co1,N,9.672